Interaction energies (calculated, isolated molecules, molecules kept rigid in the shapes that they have in contact, zero with the same shapes far apart, from a machine-learned potential, ±0.004 eV):

CO[C@@H]1C[C@@H]1Br and CSC, Br···C

distance (Å)  energy (eV)
3.53          -0.114
3.73          -0.196
3.93          -0.215
4.13          -0.204
4.33          -0.181
4.63          -0.140
4.93          -0.104
5.43          -0.062
5.93          -0.037
6.93          -0.014
7.93          -0.006
9.93          -0.002

NC(=O)CO and NC=O, H···O

distance (Å)  energy (eV)
1.43          -0.225
1.63          -0.603
1.83          -0.684
2.03          -0.642
2.23          -0.558
2.53          -0.427
2.83          -0.319
3.33          -0.199
3.83          -0.130
4.83          -0.064
5.83          -0.036
7.83          -0.016

S[C@@H]1CCCO1 and c1cc[nH]c1, O···H

distance (Å)  energy (eV)
1.54          -0.116
1.74          -0.282
1.94          -0.318
2.14          -0.298
2.34          -0.259
2.64          -0.197
2.94          -0.145
3.44          -0.086
3.94          -0.053
4.94          -0.022
5.94          -0.011
7.94          -0.004

CNC(C)=O and Oc1ccccn1, O···H

distance (Å)  energy (eV)
1.33          -0.128
1.53          -0.425
1.73          -0.487
1.93          -0.455
2.13          -0.392
2.43          -0.294
2.73          -0.214
3.23          -0.125
3.73          -0.074
4.73          -0.029
5.73          -0.012
7.73          -0.003

CSSCC#N and O, C···O

distance (Å)  energy (eV)
2.62          -0.162
2.82          -0.254
3.02          -0.275
3.22          -0.264
3.42          -0.241
3.72          -0.202
4.02          -0.165
4.52          -0.117
5.02          -0.083
6.02          -0.043
7.02          -0.025
9.02          -0.010

F and CC#N, H···N

distance (Å)  energy (eV)
1.41          -0.109
1.61          -0.347
1.81          -0.396
2.01          -0.371
2.21          -0.322
2.51          -0.247
2.81          -0.187
3.31          -0.121
3.81          -0.082
4.81          -0.043
5.81          -0.025
7.81          -0.012